Bonds broken and formed (calculated, gas phase, 298.15 K, bond dissociation enthalpies in kJ/mol, from a machine-learned potential, ±2 kJ/mol):

CS(=O)(=O)c1nc(C(=O)O)cs1 + Br (hydrogen bromide) → O=C(O)Br + CS(=O)(=O)c1nccs1
Broken: C-C in CS(=O)(=O)c1nc(C(=O)O)cs1 446, Br-H in Br (hydrogen bromide) 365
Formed: C-Br in O=C(O)Br 288, C-H in CS(=O)(=O)c1nccs1 478
ΔH = 811 - 766 = 45 kJ/mol

CS(=O)(=O)c1nc(CN)cs1 + CCl (chloromethane) → CN (methylamine) + CS(=O)(=O)c1nc(CCl)cs1
Broken: N-C in CS(=O)(=O)c1nc(CN)cs1 316, C-Cl in CCl (chloromethane) 350
Formed: N-C in CN (methylamine) 352, C-Cl in CS(=O)(=O)c1nc(CCl)cs1 301
ΔH = 666 - 653 = 13 kJ/mol